Isomers, calculated (isolated molecules, 298.15 K, ±0.01 eV)

**C14H23N4OPS**

isomer	relative enthalpy (eV)
CC[P@](C/C=C\C1(C)CCCC1)/C(=C/c1nnns1)NO	0.108
CC[P@](C/C=C/C1(C)CCCC1)/C(=C\c1nnns1)NO	0.022
CC[P@](C/C=C\C1(C)CCCC1)/C(=C\c1nnns1)NO	0.141
CC[P@](C/C=C/C1(C)CCCC1)/C(=C/c1nnns1)NO	0.000

**C9H17Br**

isomer	relative enthalpy (eV)
CC(C)(C)[C@H]1CCC[C@H]1Br	0.101
CC(C)(C)[C@H]1CCC[C@@H]1Br	0.000

**C5H8O2**

isomer	relative enthalpy (eV)
CO/C(C)=C/C=O	0.000
CO/C(C)=C\C=O	0.177

**C11H19F3N4O4S**

isomer	relative enthalpy (eV)
CS[C@H](OCc1nc([C@H](CO)OC(F)(F)F)nn1CO)N(C)C	0.000
CS[C@H](OCc1nc([C@@H](CO)OC(F)(F)F)nn1CO)N(C)C	0.028

**C7H14BrN**

isomer	relative enthalpy (eV)
NC[C@H]1CCCC[C@H]1Br	0.007
NC[C@H]1CCCC[C@@H]1Br	0.000

**C11H9N5O**

isomer	relative enthalpy (eV)
O/C=C\c1cccc(/N=N/c2cnncn2)c1	0.000
O/C=C/c1cccc(/N=N/c2cnncn2)c1	0.014